Conformers (calculated, isolated molecules, atoms numbered as in the SMILES, hydrogens last, ±0.1 kcal/mol)

NN(C(=O)[C@@H]1CCCC[C@H]2C[C@@H](O)CCS[C@@]21Br)c1nnon1:

conformer,shape,energy above the lowest (kcal/mol)
1,H24-N1-N2-C3 45°; N1-N2-C3-O4 3°; N2-C3-C5-C6 -118°; C11-C12-O13-H39 65°; N1-N2-C19-N20 50°,0.00
2,H24-N1-N2-C3 70°; N1-N2-C3-O4 3°; N2-C3-C5-C6 -108°; C11-C12-O13-H39 175°; N1-N2-C19-N20 -129°,1.37
3,H24-N1-N2-C3 -61°; N1-N2-C3-O4 4°; N2-C3-C5-C6 -93°; C11-C12-O13-H39 69°; N1-N2-C19-N20 48°,2.03
4,H24-N1-N2-C3 -130°; N1-N2-C3-O4 -161°; N2-C3-C5-C6 -102°; C11-C12-O13-H39 -179°; N1-N2-C19-N20 -159°,2.81

N=C(Cc1ccc(N)cc1)C(=O)O:

conformer,shape,energy above the lowest (kcal/mol)
1,N1-C2-C3-C4 0°; C2-C3-C4-C5 -91°; C6-C7-N8-H19 -26°; N1-C2-C11-O12 180°; C2-C11-O13-H23 0°; hydrogen bond O13-H···N1 1.98 Å,0.00
2,N1-C2-C3-C4 0°; C2-C3-C4-C5 91°; C6-C7-N8-H19 -26°; N1-C2-C11-O12 -180°; C2-C11-O13-H23 0°; hydrogen bond O13-H···N1 1.98 Å,0.06
3,N1-C2-C3-C4 -97°; C2-C3-C4-C5 -90°; C6-C7-N8-H19 26°; N1-C2-C11-O12 -175°; C2-C11-O13-H23 -1°; hydrogen bond O13-H···N1 1.97 Å,1.83
4,N1-C2-C3-C4 96°; C2-C3-C4-C5 -93°; C6-C7-N8-H19 -27°; N1-C2-C11-O12 175°; C2-C11-O13-H23 1°; hydrogen bond O13-H···N1 1.97 Å,1.90

CP(C)/C=N/Cc1ccc(C#N)cc1:

conformer,shape,energy above the lowest (kcal/mol)
1,C1-P2-C4-N5 126°; C4-N5-C6-C7 128°; N5-C6-C7-C8 -148°,0.00
2,C1-P2-C4-N5 24°; C4-N5-C6-C7 124°; N5-C6-C7-C8 48°,0.04
3,C1-P2-C4-N5 -24°; C4-N5-C6-C7 -125°; N5-C6-C7-C8 130°,0.06
4,C1-P2-C4-N5 -125°; C4-N5-C6-C7 125°; N5-C6-C7-C8 32°,0.28
5,C1-P2-C4-N5 23°; C4-N5-C6-C7 -125°; N5-C6-C7-C8 159°,0.30

CP(C)/C=N\Cc1ccc(C#N)cc1:

conformer,shape,energy above the lowest (kcal/mol)
1,C1-P2-C4-N5 -175°; C4-N5-C6-C7 108°; N5-C6-C7-C8 20°,0.00
2,C1-P2-C4-N5 161°; C4-N5-C6-C7 88°; N5-C6-C7-C8 46°,0.17
3,C1-P2-C4-N5 74°; C4-N5-C6-C7 143°; N5-C6-C7-C8 33°,0.21
4,C1-P2-C4-N5 -158°; C4-N5-C6-C7 123°; N5-C6-C7-C8 -126°,0.81

O=C(N[C@@H]1CCC[C@@H]2CCCC[C@@H]21)[C@H]1NC[C@@H](B(O)O)N1:

conformer,shape,energy above the lowest (kcal/mol)
1,O1-C2-N3-C4 4°; C2-N3-C4-C5 -157°; O1-C2-C14-N15 -153°; C16-C17-B18-O19 -100°; C17-B18-O19-H45 -5°; N3 on C4 equatorial; C9 on C8 equatorial; C12 on C13 axial; C7 on C8 axial; C4 on C13 equatorial; hydrogen bond N21-H···O1 2.23 Å,0.00
2,O1-C2-N3-C4 1°; C2-N3-C4-C5 -156°; O1-C2-C14-N15 -56°; C16-C17-B18-O19 -93°; C17-B18-O19-H45 -6°; N3 on C4 equatorial; C9 on C8 equatorial; C12 on C13 axial; C7 on C8 axial; C4 on C13 equatorial,1.97
3,O1-C2-N3-C4 5°; C2-N3-C4-C5 -158°; O1-C2-C14-N15 -140°; C16-C17-B18-O19 83°; C17-B18-O19-H45 2°; hydrogen bond O19-H···O1 1.87 Å,2.57
4,O1-C2-N3-C4 -2°; C2-N3-C4-C5 44°; O1-C2-C14-N15 1°; C16-C17-B18-O19 91°; C17-B18-O19-H45 -177°; N3 on C4 equatorial; C9 on C8 equatorial; C12 on C13 axial; C7 on C8 axial; C4 on C13 equatorial; hydrogen bond N15-H···O1 2.17 Å,4.94

O=C(N[C@@H]1CCC[C@@H]2CCCC[C@H]21)[C@@H]1NC[C@@H](B(O)O)N1:

conformer,shape,energy above the lowest (kcal/mol)
1,O1-C2-N3-C4 -2°; C2-N3-C4-C5 65°; O1-C2-C14-N15 -8°; C16-C17-B18-O19 30°; C17-B18-O19-H45 1°; N3 on C4 equatorial; C9 on C8 equatorial; C12 on C13 equatorial; C7 on C8 equatorial; C4 on C13 equatorial; hydrogen bond N15-H···O1 2.18 Å; hydrogen bond O19-H···N15 2.00 Å,0.00
2,O1-C2-N3-C4 -3°; C2-N3-C4-C5 -105°; O1-C2-C14-N15 -177°; C16-C17-B18-O19 27°; C17-B18-O19-H45 177°; N3 on C4 equatorial; C9 on C8 equatorial; C12 on C13 equatorial; C7 on C8 equatorial; C4 on C13 equatorial; hydrogen bond N3-H···N15 2.16 Å,0.23
3,O1-C2-N3-C4 -4°; C2-N3-C4-C5 68°; O1-C2-C14-N15 -177°; C16-C17-B18-O19 99°; C17-B18-O19-H45 180°; N3 on C4 equatorial; C9 on C8 equatorial; C12 on C13 equatorial; C7 on C8 equatorial; C4 on C13 equatorial; hydrogen bond N3-H···N15 2.14 Å,1.10
4,O1-C2-N3-C4 6°; C2-N3-C4-C5 -136°; O1-C2-C14-N15 23°; C16-C17-B18-O19 -69°; C17-B18-O19-H45 178°; N3 on C4 equatorial; C9 on C8 equatorial; C12 on C13 equatorial; C7 on C8 equatorial; C4 on C13 equatorial; hydrogen bond N15-H···O1 2.19 Å,2.66
5,O1-C2-N3-C4 -2°; C2-N3-C4-C5 66°; O1-C2-C14-N15 -52°; C16-C17-B18-O19 96°; C17-B18-O19-H45 -178°; N3 on C4 equatorial; C9 on C8 equatorial; C12 on C13 equatorial; C7 on C8 equatorial; C4 on C13 equatorial; hydrogen bond N3-H···N21 2.09 Å; hydrogen bond N21-H···O19 2.27 Å,2.66